Acidities, calculated (gas phase, 298.15 K, ±3 kJ/mol)

C=CCCC(=O)OC(=O)CC(F)F:

ion formed: atom; deprotonation enthalpy (kJ/mol)
C=CCCC(=O)OC(=O)[CH-]C(F)F: C; 1410
C=CC[CH-]C(=O)OC(=O)CC(F)F: C; 1438

C=CCCC(=O)OC(=O)CNC(C)=O:

C=CC[CH-]C(=O)OC(=O)CNC(C)=O: C; 1436
C=CCCC(=O)OC(=O)[CH-]NC(C)=O: C; 1437
C=CCCC(=O)OC(=O)C[N-]C(C)=O: N; 1441
C=CCCC(=O)OC(=O)CNC([CH2-])=O: C; 1518

C=CCCC(=O)OC(=O)Cc1ccc(C#N)cc1:

C=CCCC(=O)OC(=O)[CH-]c1ccc(C#N)cc1: C; 1366
C=CC[CH-]C(=O)OC(=O)Cc1ccc(C#N)cc1: C; 1434

C=CCCC(=O)OC(=O)Cc1ccc(Cl)cc1:

C=CCCC(=O)OC(=O)[CH-]c1ccc(Cl)cc1: C; 1408
C=CC[CH-]C(=O)OC(=O)Cc1ccc(Cl)cc1: C; 1454

C=CCCC(=O)OC(=O)Cc1ccccc1:

C=CCCC(=O)OC(=O)[CH-]c1ccccc1: C; 1415
C=CC[CH-]C(=O)OC(=O)Cc1ccccc1: C; 1463

CC#CCC(=O)OC(=O)CB(O)O:

CC#CCC(=O)OC(=O)[CH-]B(O)O: C; 1404
CC#C[CH-]C(=O)OC(=O)CB(O)O: C; 1420
CC#CCC(=O)OC(=O)CB([O-])O: O; 1446